Bond lengths and angles, calculated (gas phase, atoms numbered as in the SMILES, hydrogens last):

**CO/C(Cc1ccncc1)=N/CBr**

bond	length (Å)
C1-O2	1.431
O2-C3	1.339
C3-C4	1.506
C4-C5	1.510
C5:C6	1.390
C6:C7	1.391
C7:N8	1.334
N8:C9	1.336
C9:C10	1.388
C3=N11	1.273
N11-C12	1.426
C12-Br13	1.973
C10:C5	1.393

angle	value (degrees)
C1-O2-C3	115.8
O2-C3-C4	111.2
O2-C3-N11	120.4
C4-C3-N11	128.3
C3-C4-C5	112.0
C4-C5-C6	121.0
C4-C5-C10	121.6
C6-C5-C10	117.4
C5-C6-C7	119.2
C6-C7-N8	123.8
C7-N8-C9	116.6
N8-C9-C10	124.0
C9-C10-C5	119.0
C3-N11-C12	117.7

**CO/C(Cc1ccncc1)=N/CC(C)=O**

bond	length (Å)
C1-O2	1.428
O2-C3	1.347
C3-C4	1.510
C4-C5	1.509
C5:C6	1.389
C6:C7	1.392
C7:N8	1.333
N8:C9	1.337
C9:C10	1.387
C3=N11	1.267
N11-C12	1.445
C12-C13	1.528
C13-C14	1.501
C13=O15	1.211
C10:C5	1.394

angle	value (degrees)
C1-O2-C3	115.6
O2-C3-C4	110.1
O2-C3-N11	120.6
C4-C3-N11	129.2
C3-C4-C5	109.6
C4-C5-C6	121.8
C4-C5-C10	120.7
C6-C5-C10	117.5
C5-C6-C7	119.1
C6-C7-N8	123.8
C7-N8-C9	116.6
N8-C9-C10	123.9
C9-C10-C5	119.0
C3-N11-C12	119.5

**CO/C(Cc1ccncc1)=N/CCO**

bond	length (Å)
C1-O2	1.427
O2-C3	1.348
C3-C4	1.506
C4-C5	1.510
C5:C6	1.393
C6:C7	1.388
C7:N8	1.336
N8:C9	1.334
C9:C10	1.391
C3=N11	1.266
N11-C12	1.458
C12-C13	1.515
C13-O14	1.413
C10:C5	1.390

angle	value (degrees)
C1-O2-C3	115.6
O2-C3-C4	110.9
O2-C3-N11	121.3
C4-C3-N11	127.8
C3-C4-C5	111.9
C4-C5-C6	121.3
C4-C5-C10	121.3
C6-C5-C10	117.4
C5-C6-C7	119.0
C6-C7-N8	124.0
C7-N8-C9	116.6
N8-C9-C10	123.8
C9-C10-C5	119.2
C3-N11-C12	118.5

**CO/C(Cc1ccncc1)=N/CCl**

bond	length (Å)
C1-O2	1.431
O2-C3	1.340
C3-C4	1.507
C4-C5	1.510
C5:C6	1.393
C6:C7	1.388
C7:N8	1.336
N8:C9	1.334
C9:C10	1.391
C3=N11	1.272
N11-C12	1.432
C12-Cl13	1.805
C10:C5	1.390

angle	value (degrees)
C1-O2-C3	115.7
O2-C3-C4	111.2
O2-C3-N11	120.4
C4-C3-N11	128.4
C3-C4-C5	111.9
C4-C5-C6	121.5
C4-C5-C10	121.1
C6-C5-C10	117.4
C5-C6-C7	119.1
C6-C7-N8	124.0
C7-N8-C9	116.6
N8-C9-C10	123.8
C9-C10-C5	119.2
C3-N11-C12	117.6

**CO/C(Cc1ccncc1)=N\CCl**

bond	length (Å)
C1-O2	1.426
O2-C3	1.348
C3-C4	1.501
C4-C5	1.512
C5:C6	1.391
C6:C7	1.389
C7:N8	1.335
N8:C9	1.335
C9:C10	1.390
C3=N11	1.273
N11-C12	1.436
C12-Cl13	1.801
C10:C5	1.391

angle	value (degrees)
C1-O2-C3	119.7
O2-C3-C4	119.7
O2-C3-N11	121.0
C4-C3-N11	119.2
C3-C4-C5	112.3
C4-C5-C6	120.9
C4-C5-C10	121.5
C6-C5-C10	117.5
C5-C6-C7	119.2
C6-C7-N8	123.8
C7-N8-C9	116.6
N8-C9-C10	124.1
C9-C10-C5	118.8
C3-N11-C12	117.0

**CO/C(Cc1ccncc1)=N\C[SiH3]**

bond	length (Å)
C1-O2	1.423
O2-C3	1.361
C3-C4	1.503
C4-C5	1.511
C5:C6	1.392
C6:C7	1.389
C7:N8	1.336
N8:C9	1.334
C9:C10	1.390
C3=N11	1.269
N11-C12	1.455
C12-Si13	1.881
C10:C5	1.391

angle	value (degrees)
C1-O2-C3	119.2
O2-C3-C4	119.3
O2-C3-N11	120.9
C4-C3-N11	119.7
C3-C4-C5	113.1
C4-C5-C6	121.3
C4-C5-C10	121.3
C6-C5-C10	117.3
C5-C6-C7	119.0
C6-C7-N8	124.0
C7-N8-C9	116.5
N8-C9-C10	123.8
C9-C10-C5	119.3
C3-N11-C12	118.4